Computed reaction energies (isolated molecules, 298.15 K, ±0.03 eV)

| reaction | ΔH (eV) |
| --- | --- |
| CS(=O)(=O)C1CCCC([N+](=O)[O-])O1 + ClCl ⇌ CS(=O)(=O)C1CCCC(Cl)([N+](=O)[O-])O1 + Cl | -1.221 |
| CS(=O)(=O)C1CCCC([N+](=O)[O-])O1 + 3 [H][H] ⇌ CS(=O)(=O)C1CCCC(N)O1 + 2 O | -4.869 |
| CS(=O)(=O)C1CCCC([N+](=O)[O-])O1 + ClCl ⇌ CS(=O)(=O)C1CC(Cl)CC([N+](=O)[O-])O1 + Cl | -1.340 |
| CS(=O)(=O)C1CCCC(c2ccccc2)O1 + ClCl ⇌ O=S(=O)(CCl)C1CCCC(c2ccccc2)O1 + Cl | -0.961 |
| CS(=O)(=O)C1CCCC(c2ccccc2)O1 + O[N+](=O)[O-] ⇌ CS(=O)(=O)C1CCCC(c2cccc([N+](=O)[O-])c2)O1 + O | -1.259 |
| CS(=O)(=O)C1CCCC(c2ccccc2)O1 + ClCl ⇌ CS(=O)(=O)C1CCC(Cl)C(c2ccccc2)O1 + Cl | -1.301 |
| CS(=O)(=O)C1CCCC(c2ccccc2)O1 + ClCl ⇌ CS(=O)(=O)C1CCCC(c2ccc(Cl)cc2)O1 + Cl | -1.266 |
| CS(=O)(=O)C1CCCCO1 + ClCl ⇌ CS(=O)(=O)C1(Cl)CCCCO1 + Cl | -1.216 |
| CS(=O)(=O)C1CCCCO1 + ClCl ⇌ O=S(=O)(CCl)C1CCCCO1 + Cl | -1.014 |
| CSC1CCCC(Br)O1 ⇌ CSC1CCC=CO1 + Br | 0.718 |
| CSC1CCCC(Br)O1 + N ⇌ CSC1CCCC(N)O1 + Br | 0.037 |
| CSC1CCCC(Br)O1 + OO ⇌ CS(=O)C1CCCC(Br)O1 + O | -2.157 |
| CSC1CCCC(Br)O1 + Cl ⇌ CSC1CCCC(Cl)O1 + Br | 0.080 |
| CSC1CCCC(C(F)(F)F)O1 + OO ⇌ CS(=O)C1CCCC(C(F)(F)F)O1 + O | -2.128 |
| CSC1CCCC(C(F)(F)F)O1 + C ⇌ CSC1CCCC(C)O1 + FC(F)F | 0.247 |
| CSC1CCCC(C(F)(F)F)O1 + ClCl ⇌ FC(F)(F)C1CCCC(SCCl)O1 + Cl | -1.144 |
| CSC1CCCC(C(F)(F)F)O1 + ClCl ⇌ CSC1CCC(Cl)C(C(F)(F)F)O1 + Cl | -1.169 |
| CSC1CCCC(C(N)=O)O1 + OO ⇌ CS(=O)C1CCCC(C(N)=O)O1 + O | -2.132 |
| CSC1CCCC(C(N)=O)O1 + ClCl ⇌ CSC1CC(Cl)CC(C(N)=O)O1 + Cl | -1.302 |
| CSC1CCCC(C(N)=O)O1 + C ⇌ CSC1CCCC(C)O1 + NC=O | 0.359 |
| CSC1CCCC(C(N)=O)O1 + ClCl ⇌ CSC1CCC(Cl)C(C(N)=O)O1 + Cl | -1.269 |